# Enthalpies of homolysis, computed (isolated molecules, 298.15 K, some bonds left out, ±0.02 eV)

## COC(=O)C1CCCC(Cc2ccccc2)O1

| bond | radicals formed | enthalpy of homolysis (eV) |
| --- | --- | --- |
| C-O | [CH3] + [O]C(=O)C1CCCC(Cc2ccccc2)O1 | 3.782 |
| C-O | C[O] + O=[C]C1CCCC(Cc2ccccc2)O1 | 4.288 |
| C-C | CO[C]=O + [CH]1CCCC(Cc2ccccc2)O1 | 3.819 |
| C-C | COC(=O)C1CCC[CH]O1 + [CH2]c1ccccc1 | 3.358 |
| C-C | [CH2]C1CCCC(C(=O)OC)O1 + [c]1ccccc1 | 4.539 |
| C-H | [CH2]OC(=O)C1CCCC(Cc2ccccc2)O1 + [H] | 4.313 |
| C-H | COC(=O)C1[CH]CCC(Cc2ccccc2)O1 + [H] | 4.330 |
| C-H | COC(=O)C1C[CH]CC(Cc2ccccc2)O1 + [H] | 4.304 |
| C-H | COC(=O)C1CC[CH]C(Cc2ccccc2)O1 + [H] | 4.368 |
| C-H | COC(=O)C1CCC[C](Cc2ccccc2)O1 + [H] | 4.130 |
| C-H | COC(=O)C1CCCC([CH]c2ccccc2)O1 + [H] | 3.940 |
| C-H | COC(=O)C1CCCC(Cc2[c]cccc2)O1 + [H] | 4.874 |
| C-H | COC(=O)C1CCCC(Cc2c[c]ccc2)O1 + [H] | 4.876 |
| C-H | COC(=O)C1CCCC(Cc2cc[c]cc2)O1 + [H] | 4.892 |

## O=C(NCCO)OCBr

| bond | radicals formed | enthalpy of homolysis (eV) |
| --- | --- | --- |
| C-N | O=[C]OCBr + [NH]CCO | 4.467 |
| C-N | [NH]C(=O)OCBr + [CH2]CO | 4.311 |
| C-C | [CH2]NC(=O)OCBr + [CH2]O | 3.564 |
| C-O | [CH2]CNC(=O)OCBr + [OH] | 4.254 |
| C-O | O=[C]NCCO + [O]CBr | 4.185 |
| C-O | [O]C(=O)NCCO + [CH2]Br | 3.782 |
| C-Br | [CH2]OC(=O)NCCO + [Br] | 2.971 |
| N-H | O=C([N]CCO)OCBr + [H] | 4.707 |
| C-H | O=C(N[CH]CO)OCBr + [H] | 4.092 |
| C-H | O=C(NC[CH]O)OCBr + [H] | 4.037 |
| O-H | [O]CCNC(=O)OCBr + [H] | 4.579 |
| C-H | O=C(NCCO)O[CH]Br + [H] | 4.309 |

## O=CN1CC(Br)CC1=O

| bond | radicals formed | enthalpy of homolysis (eV) |
| --- | --- | --- |
| C-N | [CH]=O + O=C1CC(Br)C[N]1 | 4.373 |
| C-Br | O=CN1C[CH]CC1=O + [Br] | 2.925 |
| C-H | O=[C]N1CC(Br)CC1=O + [H] | 4.231 |
| C-H | O=CN1[CH]C(Br)CC1=O + [H] | 3.970 |
| C-H | O=CN1C[C](Br)CC1=O + [H] | 4.214 |
| C-H | O=CN1CC(Br)[CH]C1=O + [H] | 4.062 |

## OCCOc1cccc(C(F)(F)F)c1

| bond | radicals formed | enthalpy of homolysis (eV) |
| --- | --- | --- |
| C-O | [OH] + [CH2]COc1cccc(C(F)(F)F)c1 | 4.152 |
| C-C | [CH2]O + [CH2]Oc1cccc(C(F)(F)F)c1 | 3.749 |
| C-O | [CH2]CO + [O]c1cccc(C(F)(F)F)c1 | 3.046 |
| C-O | [O]CCO + FC(F)(F)c1c[c]ccc1 | 4.454 |
| C-C | OCCOc1c[c]ccc1 + F[C](F)F | 4.786 |
| C-F | OCCOc1cccc([C](F)F)c1 + [F] | 5.166 |
| O-H | [O]CCOc1cccc(C(F)(F)F)c1 + [H] | 4.644 |
| C-H | O[CH]COc1cccc(C(F)(F)F)c1 + [H] | 4.158 |
| C-H | OC[CH]Oc1cccc(C(F)(F)F)c1 + [H] | 4.236 |
| C-H | OCCOc1[c]ccc(C(F)(F)F)c1 + [H] | 4.913 |
| C-H | OCCOc1c[c]cc(C(F)(F)F)c1 + [H] | 4.915 |
| C-H | OCCOc1cc[c]c(C(F)(F)F)c1 + [H] | 4.995 |
| C-H | OCCOc1[c]c(C(F)(F)F)ccc1 + [H] | 4.952 |

## CSCN(C)C(=O)CF

| bond | radicals formed | enthalpy of homolysis (eV) |
| --- | --- | --- |
| C-S | [CH3] + CN(C[S])C(=O)CF | 3.256 |
| C-S | C[S] + [CH2]N(C)C(=O)CF | 2.923 |
| C-N | [CH2]SC + C[N]C(=O)CF | 3.644 |
| C-N | CSC[N]C(=O)CF + [CH3] | 3.925 |
| C-N | C[N]CSC + O=[C]CF | 3.983 |
| C-C | CSCN(C)[C]=O + [CH2]F | 3.628 |
| C-F | [CH2]C(=O)N(C)CSC + [F] | 4.580 |
| C-H | [CH2]SCN(C)C(=O)CF + [H] | 4.094 |
| C-H | CS[CH]N(C)C(=O)CF + [H] | 4.033 |
| C-H | [CH2]N(CSC)C(=O)CF + [H] | 4.097 |
| C-H | CSCN(C)C(=O)[CH]F + [H] | 4.127 |

## c1nc2c(s1)NCN2

| bond | radicals formed | enthalpy of homolysis (eV) |
| --- | --- | --- |
| C-H | [c]1nc2c(s1)NCN2 + [H] | 4.860 |
| N-H | c1nc2c(s1)[N]CN2 + [H] | 2.919 |
| C-H | [CH]1Nc2ncsc2N1 + [H] | 3.756 |
| N-H | c1nc2c(s1)NC[N]2 + [H] | 3.198 |

## NS(=O)(=O)COc1ccc(F)cn1

| bond | radicals formed | enthalpy of homolysis (eV) |
| --- | --- | --- |
| N-S | [NH2] + O=[S](=O)COc1ccc(F)cn1 | 3.295 |
| C-S | N[S](=O)=O + [CH2]Oc1ccc(F)cn1 | 2.998 |
| C-O | [CH2]S(N)(=O)=O + [O]c1ccc(F)cn1 | 3.104 |
| C-O | NS(=O)(=O)C[O] + Fc1cc[c]nc1 | 4.505 |
| C-F | NS(=O)(=O)COc1cc[c]cn1 + [F] | 5.450 |
| N-H | [NH]S(=O)(=O)COc1ccc(F)cn1 + [H] | 4.652 |
| C-H | NS(=O)(=O)[CH]Oc1ccc(F)cn1 + [H] | 4.221 |
| C-H | NS(=O)(=O)COc1[c]cc(F)cn1 + [H] | 4.980 |
| C-H | NS(=O)(=O)COc1c[c]c(F)cn1 + [H] | 4.994 |
| C-H | NS(=O)(=O)COc1ccc(F)[c]n1 + [H] | 4.761 |

## C#CCC(C)(CC(N)CCO)C1(SC)CSC1

| bond | radicals formed | enthalpy of homolysis (eV) |
| --- | --- | --- |
| C-C | [C]#C + [CH2]C(C)(CC(N)CCO)C1(SC)CSC1 | 5.356 |
| C-C | C#C[CH2] + CSC1([C](C)CC(N)CCO)CSC1 | 2.961 |
| C-C | C#CC[C](CC(N)CCO)C1(SC)CSC1 + [CH3] | 3.444 |
| C-C | C#CC[C](C)C1(SC)CSC1 + [CH2]C(N)CCO | 3.440 |
| C-C | C#CCC([CH2])(C)C1(SC)CSC1 + N[CH]CCO | 3.422 |
| C-N | C#CCC(C)(C[CH]CCO)C1(SC)CSC1 + [NH2] | 3.606 |
| C-C | C#CCC(C)(C[CH]N)C1(SC)CSC1 + [CH2]CO | 3.419 |
| C-C | C#CCC(C)(CC([CH2])N)C1(SC)CSC1 + [CH2]O | 3.725 |
| C-O | C#CCC(C)(CC(N)C[CH2])C1(SC)CSC1 + [OH] | 4.011 |
| C-C | C#CC[C](C)CC(N)CCO + CS[C]1CSC1 | 3.233 |
| C-S | C#CCC(C)(CC(N)CCO)[C]1CSC1 + C[S] | 2.872 |
| C-S | C#CCC(C)(CC(N)CCO)C1([S])CSC1 + [CH3] | 3.161 |
| C-H | [C]#CCC(C)(CC(N)CCO)C1(SC)CSC1 + [H] | 5.666 |
| C-H | C#C[CH]C(C)(CC(N)CCO)C1(SC)CSC1 + [H] | 3.774 |
| C-H | C#CCC([CH2])(CC(N)CCO)C1(SC)CSC1 + [H] | 4.329 |
| C-H | C#CCC(C)([CH]C(N)CCO)C1(SC)CSC1 + [H] | 4.201 |
| C-H | C#CCC(C)(C[C](N)CCO)C1(SC)CSC1 + [H] | 3.787 |
| N-H | C#CCC(C)(CC([NH])CCO)C1(SC)CSC1 + [H] | 4.330 |
| C-H | C#CCC(C)(CC(N)[CH]CO)C1(SC)CSC1 + [H] | 4.308 |
| C-H | C#CCC(C)(CC(N)C[CH]O)C1(SC)CSC1 + [H] | 4.064 |
| O-H | C#CCC(C)(CC(N)CC[O])C1(SC)CSC1 + [H] | 4.525 |
| C-H | C#CCC(C)(CC(N)CCO)C1(S[CH2])CSC1 + [H] | 4.041 |
| C-H | C#CCC(C)(CC(N)CCO)C1(SC)[CH]SC1 + [H] | 3.832 |